Computed reaction thermochemistry (isolated molecules, 298.15 K, ±2 kJ/mol)

reaction: reaction enthalpy (kJ/mol), ΔG (kJ/mol)
O=P(O)(O)C1CCCC1 + ClCl (chlorine) ⇌ O=P(O)(O)C1CCC(Cl)C1 + Cl (hydrogen chloride): -134.5, -131.2
O=P(O)(O)C1CCCC1 + ClCl (chlorine) ⇌ O=P(O)(O)C1(Cl)CCCC1 + Cl (hydrogen chloride): -118.2, -113.0
O=[N+]([O-])C1CCCC1S + ClCl (chlorine) ⇌ O=[N+]([O-])C1(Cl)CCCC1S + Cl (hydrogen chloride): -110.0, -106.3
O=[N+]([O-])C1CCCC1S + ClCl (chlorine) ⇌ O=[N+]([O-])C1CCC(Cl)C1S + Cl (hydrogen chloride): -127.4, -123.9
O=[N+]([O-])C1CCCC1S + 3 [H][H] (hydrogen) ⇌ NC1CCCC1S + 2 O (water): -436.2, -423.7
OC1CCCC1C1CC1 + ClCl (chlorine) ⇌ OC1(Cl)CCCC1C1CC1 + Cl (hydrogen chloride): -153.0, -146.9
OC1CCCC1C1CC1 + ClCl (chlorine) ⇌ OC1CC(Cl)CC1C1CC1 + Cl (hydrogen chloride): -130.5, -126.5
OC1CCCC1C1CC1 + [H][H] (hydrogen) ⇌ CCCC1CCCC1O: -148.8, -116.4
OC1CCCC1C1CC1 ⇌ C1=C(C2CC2)CCC1 + O (water): 29.9, -17.0
OC1CCCC1C1CC1 ⇌ C1=CC(C2CC2)CC1 + O (water): 37.3, -8.6
OC1CCCC1C1CC1 ⇌ O=C1CCCC1C1CC1 + [H][H] (hydrogen): 53.0, 17.0
OC1CCCC1C1CC1 + [H][H] (hydrogen) ⇌ CC(C)C1CCCC1O: -155.1, -120.6
OC1CCCC1F + ClCl (chlorine) ⇌ OC1C(F)CCC1Cl + Cl (hydrogen chloride): -130.1, -127.1
OC1CCCC1F ⇌ FC1C=CCC1 + O (water): 37.9, -8.6
OC1CCCC1F ⇌ FC1=CCCC1 + O (water): 43.6, -3.2
OC1CCCC1F ⇌ O=C1CCCC1F + [H][H] (hydrogen): 75.1, 38.7
OC1CCCC1F + ClCl (chlorine) ⇌ OC1CCCC1(F)Cl + Cl (hydrogen chloride): -137.5, -134.3
OCC1CCCC1CO ⇌ C=C1CCCC1CO + O (water): 32.5, -14.3
OCC1CCCC1CO ⇌ O=CC1CCCC1CO + [H][H] (hydrogen): 73.1, 36.5
OCC1CCCC1CO + ClCl (chlorine) ⇌ OCC1CC(Cl)CC1CO + Cl (hydrogen chloride): -125.5, -119.8
OCC1CCCC1CO + C (methane) ⇌ CC1CCCC1CO + CO (methanol): 36.0, 24.1
OCC1CCCC1CO + ClCl (chlorine) ⇌ OCC1CCCC1C(O)Cl + Cl (hydrogen chloride): -152.5, -146.8
OCC1CCCC1F + C (methane) ⇌ CC1CCCC1F + CO (methanol): 24.8, 14.8
OCC1CCCC1F + ClCl (chlorine) ⇌ OCC1(Cl)CCCC1F + Cl (hydrogen chloride): -139.1, -135.0
OCC1CCCC1F + ClCl (chlorine) ⇌ OCC1CCC(Cl)C1F + Cl (hydrogen chloride): -125.0, -123.2
OCC1CCCC1F ⇌ O=CC1CCCC1F + [H][H] (hydrogen): 74.2, 36.7
OCC1CCCC1F ⇌ C=C1CCCC1F + O (water): 35.5, -11.7
OCC1CCCC1S + ClCl (chlorine) ⇌ OCC1(Cl)CCCC1S + Cl (hydrogen chloride): -135.0, -130.4
OCC1CCCC1S ⇌ C=C1CCCC1S + O (water): 32.5, -13.9
OCC1CCCC1S + C (methane) ⇌ CC1CCCC1S + CO (methanol): 26.0, 15.7
OCC1CCCC1S ⇌ O=CC1CCCC1S + [H][H] (hydrogen): 75.2, 38.2
OCC1CCCC1S + ClCl (chlorine) ⇌ OCC1CCCC1(S)Cl + Cl (hydrogen chloride): -122.0, -117.4
SC1CCCC1C1CC1 + ClCl (chlorine) ⇌ SC1C(Cl)CCC1C1CC1 + Cl (hydrogen chloride): -131.0, -125.7
SC1CCCC1C1CC1 + ClCl (chlorine) ⇌ SC1(Cl)CCCC1C1CC1 + Cl (hydrogen chloride): -129.8, -123.8
SC1CCCC1C1CC1 + [H][H] (hydrogen) ⇌ CCCC1CCCC1S: -147.7, -115.2
SC1CCCC1C1CC1 + [H][H] (hydrogen) ⇌ CC(C)C1CCCC1S: -154.3, -117.8